# Calculated bonds broken and formed (gas phase, 298.15 K, bond dissociation enthalpies in kJ/mol, machine-learned potential, ±2 kJ/mol)

CC(=O)C1COC(=O)C1F + [H][H] → O=C1OCCC1F + CC=O: ΔH -13.6 kJ/mol
  broken: C-C in CC(=O)C1COC(=O)C1F 342.3, H-H in [H][H] 435.4
  formed: C-H in O=C1OCCC1F 418.4, C-H in CC=O 372.9